Relaxed molecules: computed positions (Å); atoms in the order of the SMILES, hydrogens last

## CO[C@H]1C(=O)NC(=O)[C@H]1CO

20
CO[C@H]1C(=O)NC(=O)[C@H]1CO
C -0.194 2.120 1.618
O -0.618 1.047 0.784
C 0.373 0.601 -0.101
C 1.410 -0.314 0.561
O 1.917 -0.183 1.646
N 1.683 -1.317 -0.345
C 0.803 -1.368 -1.415
O 0.841 -2.179 -2.304
C -0.213 -0.256 -1.228
C -1.562 -0.876 -0.853
O -1.489 -1.574 0.373
H -1.057 2.409 2.208
H 0.126 2.966 1.005
H 0.620 1.811 2.270
H 0.921 1.455 -0.515
H 2.367 -2.037 -0.173
H -0.323 0.290 -2.163
H -2.318 -0.092 -0.818
H -1.836 -1.599 -1.617
H -1.452 -0.906 1.065

Bonds of each atom but hydrogen, with their lengths:
C1: O2 1.424, H12 1.085, H13 1.093, H14 1.088
O2: C1 1.424, C3 1.402
C3: O2 1.402, C4 1.533, C9 1.532, H15 1.096
C4: C3 1.533, O5 1.205, N6 1.379
O5: C4 1.205
N6: C4 1.379, C7 1.386, H16 1.008
C7: N6 1.386, O8 1.204, C9 1.518
O8: C7 1.204
C9: C3 1.532, C7 1.518, C10 1.531, H17 1.088
C10: C9 1.531, O11 1.413, H18 1.090, H19 1.087
O11: C10 1.413, H20 0.963

Double bonds: C4=O5, C7=O8

Angles: C1–O2–C3 114°, O2–C3–C4 113°, O2–C3–C9 112°, C4–C3–C9 104°, C3–C4–O5 127°, C3–C4–N6 107°, O5–C4–N6 126°, C4–N6–C7 114°, N6–C7–O8 125°, N6–C7–C9 108°, O8–C7–C9 127°, C3–C9–C7 104°, C3–C9–C10 113°, C7–C9–C10 109°, C9–C10–O11 112°

## CC(=O)C/C=C/[C@H]1C[C@@H]1C(C)=O

26
CC(=O)C/C=C/[C@H]1C[C@@H]1C(C)=O
C -4.057 0.992 0.891
C -3.183 0.453 1.991
O -3.226 0.876 3.124
C -2.201 -0.641 1.599
C -0.936 -0.004 1.100
C -0.487 -0.114 -0.152
C 0.752 0.506 -0.672
C 1.848 0.956 0.219
C 2.052 -0.289 -0.618
C 2.956 -0.179 -1.792
C 3.739 -1.410 -2.157
O 3.047 0.855 -2.423
H -4.790 0.232 0.615
H -3.460 1.204 0.005
H -4.572 1.888 1.226
H -2.004 -1.238 2.488
H -2.628 -1.274 0.821
H -0.392 0.599 1.819
H -1.058 -0.704 -0.863
H 0.654 1.061 -1.596
H 2.411 1.821 -0.096
H 1.747 0.810 1.283
H 2.015 -1.239 -0.105
H 4.355 -1.720 -1.312
H 4.364 -1.212 -3.020
H 3.054 -2.232 -2.372

Bonds of each atom but hydrogen, with their lengths:
C1: C2 1.505, H13 1.091, H14 1.089, H15 1.086
C2: C1 1.505, O3 1.210, C4 1.521
O3: C2 1.210
C4: C2 1.521, C5 1.502, H16 1.089, H17 1.090
C5: C4 1.502, C6 1.335, H18 1.085
C6: C5 1.335, C7 1.480, H19 1.086
C7: C6 1.480, C8 1.482, C9 1.525, H20 1.082
C8: C7 1.482, C9 1.514, H21 1.079, H22 1.079
C9: C7 1.525, C8 1.514, C10 1.486, H23 1.080
C10: C9 1.486, C11 1.504, O12 1.215
C11: C10 1.504, H24 1.091, H25 1.084, H26 1.091
O12: C10 1.215

Double bonds: C2=O3, C5=C6, C10=O12

Angles: C1–C2–O3 123°, C1–C2–C4 116°, O3–C2–C4 121°, C2–C4–C5 109°, C4–C5–C6 124°, C5–C6–C7 125°, C6–C7–C8 122°, C6–C7–C9 119°, C8–C7–C9 60°, C7–C8–C9 61°, C7–C9–C8 58°, C7–C9–C10 117°, C8–C9–C10 117°, C9–C10–C11 117°, C9–C10–O12 121°, C11–C10–O12 122°